## Calculated proton affinities (gas phase, 298.15 K, ±0.5 kcal/mol)

### C=CCCC(=N)OC

ion formed: atom | proton affinity (kcal/mol)
- C=CCCC(=[NH2+])OC: N | 228.5
- C=CCCC(=N)[OH+]C: O | 191.9

### C=CCCOC(C)=N

- C=CCCOC(C)=[NH2+]: N | 227.4
- C=CCC[OH+]C(C)=N: O | 191.6

### C=CCOC(=N)CBr

- C=CCOC(=[NH2+])CBr: N | 222.3
- C=CC[OH+]C(=N)CBr: O | 181.5